Electron affinities of radicals, computed (isolated molecules, 298.15 K, ±0.5 kcal/mol)

radical	anion	electron affinity (kcal/mol)
C=CCOC=C[CH]C(C)=O	C=CCOC=C[CH-]C(C)=O	37.1
[CH2]C(=O)CC=COCC=C	C=CCOC=CCC([CH2-])=O	45.7
C=CCOC=C[NH]	C=CCOC=C[NH-]	23.4
C=CCOC=C[O]	C=CCOC=C[O-]	36.0